# Effects of one substituent, computed (gas phase, 298.15 K, ±3 kJ/mol)

## Bond dissociation enthalpy

{"substituent": "benzyl", "molecule": "O=C(CCc1ccccc1)c1cccc(S)c1", "product": "O=C(CCc1ccccc1)c1[c]ccc(S)c1 + [H]", "bond_dissociation_enthalpy_kj_per_mol": 473}
{"substituent": "hydroxymethyl", "molecule": "O=C(CCO)c1cccc(S)c1", "product": "O=C(CCO)c1[c]ccc(S)c1 + [H]", "bond_dissociation_enthalpy_kj_per_mol": 471}
{"substituent": "aminomethyl", "molecule": "NCCC(=O)c1cccc(S)c1", "product": "NCCC(=O)c1[c]ccc(S)c1 + [H]", "bond_dissociation_enthalpy_kj_per_mol": 471}
{"substituent": "carboxy", "molecule": "O=C(O)CC(=O)c1cccc(S)c1", "product": "O=C(O)CC(=O)c1[c]ccc(S)c1 + [H]", "bond_dissociation_enthalpy_kj_per_mol": 472}
{"substituent": "methyl", "molecule": "CCC(=O)c1cccc(S)c1", "product": "CCC(=O)c1[c]ccc(S)c1 + [H]", "bond_dissociation_enthalpy_kj_per_mol": 470}
{"substituent": "nitro", "molecule": "O=C(C[N+](=O)[O-])c1cccc(S)c1", "product": "O=C(C[N+](=O)[O-])c1[c]ccc(S)c1 + [H]", "bond_dissociation_enthalpy_kj_per_mol": 471}
{"substituent": "ethyl", "molecule": "CCCC(=O)c1cccc(S)c1", "product": "CCCC(=O)c1[c]ccc(S)c1 + [H]", "bond_dissociation_enthalpy_kj_per_mol": 471}
{"substituent": "isopropyl", "molecule": "CC(C)CC(=O)c1cccc(S)c1", "product": "CC(C)CC(=O)c1[c]ccc(S)c1 + [H]", "bond_dissociation_enthalpy_kj_per_mol": 470}

{"substituent": "methoxy", "molecule": "COC(=N)COc1ccccc1", "product": "COC(=N)[CH]Oc1ccccc1 + [H]", "bond_dissociation_enthalpy_kj_per_mol": 375}
{"substituent": "hydroxy", "molecule": "N=C(O)COc1ccccc1", "product": "N=C(O)[CH]Oc1ccccc1 + [H]", "bond_dissociation_enthalpy_kj_per_mol": 373}
{"substituent": "tert-butyl", "molecule": "CC(C)(C)C(=N)COc1ccccc1", "product": "CC(C)(C)C(=N)[CH]Oc1ccccc1 + [H]", "bond_dissociation_enthalpy_kj_per_mol": 361}
{"substituent": "H", "molecule": "N=CCOc1ccccc1", "product": "N=C[CH]Oc1ccccc1 + [H]", "bond_dissociation_enthalpy_kj_per_mol": 354}
{"substituent": "ethynyl", "molecule": "C#CC(=N)COc1ccccc1", "product": "C#CC(=N)[CH]Oc1ccccc1 + [H]", "bond_dissociation_enthalpy_kj_per_mol": 359}
{"substituent": "4-aminophenyl", "molecule": "N=C(COc1ccccc1)c1ccc(N)cc1", "product": "N=C([CH]Oc1ccccc1)c1ccc(N)cc1 + [H]", "bond_dissociation_enthalpy_kj_per_mol": 364}

## Loss of hydrogen from the alcohol

{"substituent": "4-methylphenyl", "molecule": "Cc1ccc(CC(CO)P(C)C)cc1", "product": "Cc1ccc(CC(C=O)P(C)C)cc1 + [H][H]", "reaction_enthalpy_kj_per_mol": 67}
{"substituent": "H", "molecule": "CC(CO)P(C)C", "product": "CC(C=O)P(C)C + [H][H]", "reaction_enthalpy_kj_per_mol": 67}
{"substituent": "2-thienyl", "molecule": "CP(C)C(CO)Cc1cccs1", "product": "CP(C)C(C=O)Cc1cccs1 + [H][H]", "reaction_enthalpy_kj_per_mol": 64}
{"substituent": "trimethylsilyl", "molecule": "CP(C)C(CO)C[Si](C)(C)C", "product": "CP(C)C(C=O)C[Si](C)(C)C + [H][H]", "reaction_enthalpy_kj_per_mol": 63}
{"substituent": "difluoromethyl", "molecule": "CP(C)C(CO)CC(F)F", "product": "CP(C)C(C=O)CC(F)F + [H][H]", "reaction_enthalpy_kj_per_mol": 59}
{"substituent": "silyl", "molecule": "CP(C)C(CO)C[SiH3]", "product": "CP(C)C(C=O)C[SiH3] + [H][H]", "reaction_enthalpy_kj_per_mol": 66}